Calculated electron affinities of radicals (isolated molecules, 298.15 K, machine-learned potential, ±1.8 kJ/mol):

radical      anion         electron affinity (kJ/mol)
CCC(Cl)C[O]  CCC(Cl)C[O-]  224